Geometry and vibrations (computed, isolated molecules, Å, at the energy minimum)

**CC(=O)O/C(CCN)=N/O, C5H10N2O3**

20
C5H10N2O3
H 1.3353 -2.6083 -0.5631
O 0.5324 0.0152 2.8060
N 2.5579 -1.1687 0.2967
H 0.6172 0.6257 3.5413
C 1.3124 -1.5387 -0.3571
C -1.6824 1.0416 -0.7968
C -1.8515 1.9378 -1.9821
C 0.0308 -1.2326 0.4344
H -0.8460 -1.5562 -0.1272
H -1.5825 2.9547 -1.7045
C -0.0956 0.2243 0.7017
H 1.2735 -1.0314 -1.3212
H 2.5998 -1.5769 1.2217
H 2.5982 -0.1664 0.4314
H 0.0426 -1.7613 1.3848
O -0.3794 1.0383 -0.3872
O -2.5386 0.4053 -0.2515
H -1.1813 1.6243 -2.7794
N 0.1389 0.8730 1.7682
H -2.8815 1.9002 -2.3162

Harmonic vibrations (cm^-1): 35, 58, 68, 91, 99, 150, 190, 264, 306, 326, 359, 396, 425, 457, 571, 600, 636, 699, 794, 875, 879, 905, 950, 1004, 1035, 1041, 1072, 1114, 1154, 1230, 1251, 1289, 1355, 1394, 1403, 1408, 1416, 1480, 1486, 1488, 1502, 1671, 1737, 1824, 3056, 3068, 3069, 3101, 3134, 3144, 3186, 3499, 3580, 3844
Zero-point energy: 426 kJ/mol
Entropy at 298.15 K (vibrations below 60 cm^-1 counted as 60): 448.2 J/(mol K)
Rotational constants (GHz): 1.982, 0.865, 0.721

**C=Cc1cccc2ccc(C(=O)O)cc12, C13H10O2**

25
C13H10O2
C -0.4386 -2.4617 0.2633
C -0.5635 -1.1453 0.9109
H 1.7960 0.0566 -4.4866
C 1.3050 1.1747 -3.0851
O 1.6513 2.1592 -3.6888
C 0.0477 2.4886 0.1806
C 0.5634 2.4362 -1.0839
H -0.6614 -2.5149 -0.7952
H -1.3914 -1.9413 2.6986
H 0.8571 3.3297 -1.6144
C -0.1808 0.0480 0.2216
H -0.9580 2.3197 2.6630
C 0.3698 0.0202 -1.0827
H 0.5253 -0.9222 -1.5839
H -1.6042 0.2453 3.8327
C -0.8477 1.3573 2.1817
H -0.0336 -4.5247 0.3818
C -0.3317 1.3054 0.8654
H 0.1851 -3.5708 1.9496
H -0.0762 3.4391 0.6823
C -1.0686 -1.0439 2.1893
C 0.7286 1.1844 -1.7206
C -1.2036 0.2037 2.8298
O 1.4107 -0.0644 -3.6105
C -0.0806 -3.5791 0.9012

Harmonic vibrations (cm^-1): 50, 74, 84, 127, 168, 189, 239, 272, 324, 340, 406, 438, 479, 507, 516, 527, 577, 593, 618, 638, 706, 717, 726, 761, 783, 815, 864, 871, 900, 927, 932, 942, 990, 998, 1016, 1042, 1052, 1096, 1114, 1159, 1186, 1206, 1230, 1269, 1291, 1330, 1357, 1387, 1405, 1415, 1450, 1483, 1492, 1550, 1626, 1638, 1667, 1678, 1795, 3149, 3165, 3179, 3183, 3189, 3204, 3216, 3228, 3244, 3782
Zero-point energy: 512 kJ/mol
Entropy at 298.15 K (vibrations below 60 cm^-1 counted as 60): 456.8 J/(mol K)
Rotational constants (GHz): 1.029, 0.433, 0.307

**C/C=C/[C@H]1C[C@@H](CN)C1, C8H15N**

24
C8H15N
H 0.6229 -1.5880 -0.3435
H -1.4518 0.5789 0.2516
H 0.6300 1.0789 -4.0988
C -0.1136 -0.2111 1.7835
H -0.6923 1.7597 2.3640
C 0.7969 -0.5871 -2.7622
H 1.1179 1.2384 0.7151
C 1.0781 0.1582 0.8733
N -1.8197 0.4452 3.5064
H 0.2060 0.8964 3.5947
C -0.9672 -0.3677 0.5047
C -0.5674 0.7804 2.8329
C 0.4356 0.0697 -1.6587
H 1.9002 -0.0710 -4.5263
H -1.7314 -0.4470 3.9762
C 0.8908 0.0223 -4.1242
H 0.2214 -0.4785 -4.8246
H 0.1866 1.1265 -1.7319
H -1.6989 -1.1714 0.4512
H 2.0704 -0.2017 1.1363
H 0.0535 -1.1898 2.2415
H 1.0435 -1.6416 -2.6787
C 0.3452 -0.5333 -0.3040
H -2.5570 0.3335 2.8215

Harmonic vibrations (cm^-1): 55, 61, 108, 159, 194, 207, 217, 267, 337, 387, 412, 451, 468, 644, 788, 798, 820, 862, 886, 936, 952, 965, 992, 1028, 1041, 1068, 1068, 1090, 1112, 1133, 1150, 1215, 1226, 1251, 1260, 1262, 1285, 1301, 1328, 1355, 1385, 1392, 1409, 1420, 1477, 1489, 1495, 1502, 1507, 1663, 1724, 3027, 3032, 3032, 3036, 3043, 3058, 3076, 3093, 3111, 3113, 3116, 3118, 3137, 3490, 3575
Zero-point energy: 572 kJ/mol
Entropy at 298.15 K (vibrations below 60 cm^-1 counted as 60): 418.2 J/(mol K)
Rotational constants (GHz): 5.685, 0.581, 0.563